Computed positions (Å) and forces (meV/Å, ±9), one bond to hydrogen stretched or pressed. Atoms in the order of the SMILES, hydrogens last

molecule,bond,relaxed length (Å),length (Å),"force on H, away from its neighbour (meV/Å)",energy above the relaxed shape (meV)
C=CO[C@H](/C=C/CCl)P(C)C,C1–H12,1.079,1.403,-4896,1068
C=C/C=C(\C(=O)C(C)C)C(C)C,C12–H29,1.088,1.414,-4614,1011

C=CO[C@H](/C=C/CCl)P(C)C

atom,x (Å),y (Å),z (Å),Fx (meV/Å),Fy (meV/Å),Fz (meV/Å)
C1,1.792,-2.241,0.724,3352,-2664,272
C2,2.033,-0.942,0.550,436,-147,16
O3,1.135,0.074,0.459,-65,-21,-1
C4,-0.230,-0.243,0.697,-51,0,7
C5,-0.912,-0.829,-0.498,3,-8,-3
C6,-0.396,-0.861,-1.726,-23,-10,-8
C7,-1.135,-1.420,-2.887,19,10,7
Cl8,-1.462,-0.133,-4.102,-1,6,1
P9,-1.165,1.279,1.237,0,12,20
C10,-0.623,2.441,-0.072,-6,-7,-28
C11,-0.067,1.808,2.608,-17,-6,8
H12,2.887,-3.113,0.814,-3809,3059,-317
H13,0.800,-2.660,0.782,150,-229,21
H14,3.038,-0.554,0.463,-23,2,-3
H15,-0.296,-0.940,1.541,4,-1,4
H16,-1.915,-1.204,-0.320,4,1,-2
H17,0.596,-0.471,-1.911,10,4,2
H18,-2.097,-1.827,-2.595,-20,-3,5
H19,-0.561,-2.177,-3.413,10,-6,-6
H20,-1.010,3.432,0.164,3,-5,3
H21,-1.042,2.134,-1.030,7,6,15
H22,0.462,2.485,-0.149,3,0,-5
H23,-0.162,1.113,3.442,3,5,-5
H24,-0.386,2.791,2.953,-5,-1,-2
H25,0.974,1.856,2.293,15,2,-2

C=C/C=C(\C(=O)C(C)C)C(C)C

atom,x (Å),y (Å),z (Å),Fx (meV/Å),Fy (meV/Å),Fz (meV/Å)
C1,-2.533,1.133,2.682,-7,-4,-1
C2,-1.700,0.493,1.852,6,-27,-14
C3,-0.500,1.115,1.315,15,1,2
C4,0.390,0.572,0.462,-21,-2,30
C5,0.197,-0.797,-0.121,21,15,13
O6,1.100,-1.611,-0.091,-84,-89,-34
C7,-1.099,-1.122,-0.854,-20,27,-12
C8,-0.811,-1.020,-2.354,-12,12,1
C9,-1.587,-2.517,-0.492,-27,-22,10
C10,1.675,1.300,0.128,94,-369,-94
C11,1.979,1.287,-1.368,22,16,-33
C12,2.860,0.748,0.924,645,-3486,-1014
H13,-2.347,2.157,2.978,1,7,1
H14,-3.411,0.648,3.082,3,4,2
H15,-1.909,-0.537,1.592,1,20,5
H16,-0.281,2.106,1.703,-6,7,-1
H17,-1.851,-0.376,-0.598,16,-14,-5
H18,-0.039,-1.737,-2.632,8,-7,-4
H19,-1.714,-1.242,-2.921,1,-3,2
H20,-0.471,-0.023,-2.633,3,-1,0
H21,-0.810,-3.249,-0.706,-3,3,-5
H22,-2.475,-2.768,-1.073,16,5,8
H23,-1.839,-2.597,0.566,7,0,-15
H24,1.519,2.339,0.433,56,8,50
H25,2.877,1.870,-1.572,-10,-13,9
H26,2.156,0.270,-1.719,-4,13,29
H27,1.161,1.716,-1.945,-18,19,-7
H28,3.749,1.348,0.726,84,-223,-89
H29,3.121,-0.592,0.557,-826,4376,1207
H30,2.656,0.776,1.994,34,-271,-40